Calculated vibrations of C=C[C@H](Br)O/C=C\CN, C6H10BrNO (isolated molecules, harmonic)

Frequencies (harmonic, cm-1): 13, 42, 79, 102, 117, 230, 239, 272, 286, 312, 390, 522, 537, 597, 674, 734, 760, 859, 907, 937, 958, 977, 995, 1013, 1050, 1095, 1117, 1161, 1210, 1248, 1279, 1322, 1361, 1394, 1394, 1442, 1455, 1500, 1665, 1690, 1723, 3057, 3076, 3116, 3165, 3166, 3187, 3195, 3263, 3496, 3582
Zero-point energy: 4.213 eV
Entropy at 298.15 K (vibrations below 60 cm^-1 counted as 60): 438.9 J/(mol K)
Rotational constants (GHz): 1.418, 0.634, 0.510